# Computed acidities (isolated molecules, 298.15 K, ±0.5 kcal/mol)

## O=Cc1csc(CO)n1

{"ion_formed": "O=Cc1csc(C[O-])n1", "atom": "O", "deprotonation_enthalpy_kcal_per_mol": 353.4}

## O=Cc1csc(S)n1

{"ion_formed": "O=Cc1csc([S-])n1", "atom": "S", "deprotonation_enthalpy_kcal_per_mol": 321.6}

## O=Cc1nc(S)cs1

{"ion_formed": "O=Cc1nc([S-])cs1", "atom": "S", "deprotonation_enthalpy_kcal_per_mol": 330.4}

## O=[N+]([O-])c1csc(S)n1

{"ion_formed": "O=[N+]([O-])c1csc([S-])n1", "atom": "S", "deprotonation_enthalpy_kcal_per_mol": 316.2}

## OCc1csc(Cl)n1

{"ion_formed": "[O-]Cc1csc(Cl)n1", "atom": "O", "deprotonation_enthalpy_kcal_per_mol": 363.7}

## OCc1csc(S)n1

{"ion_formed": "OCc1csc([S-])n1", "atom": "S", "deprotonation_enthalpy_kcal_per_mol": 325.0}
{"ion_formed": "[O-]Cc1csc(S)n1", "atom": "O", "deprotonation_enthalpy_kcal_per_mol": 365.9}